**Conformers (calculated, isolated molecules, atoms numbered as in the SMILES, hydrogens last, machine-learned potential, ±0.1 kcal/mol)**

CC=C=CCc1ccc(C#N)cc1

conformer  shape                               relative energy (kcal/mol)
1          C3-C4-C5-C6 -117°; C4-C5-C6-C7 63°  0.00
2          C3-C4-C5-C6 -116°; C4-C5-C6-C7 71°  0.11

CC=C=CCc1ccc(N)cc1

conformer  shape                                                   relative energy (kcal/mol)
1          C3-C4-C5-C6 -116°; C4-C5-C6-C7 64°; C8-C9-N10-H22 -28°  0.00
2          C3-C4-C5-C6 -122°; C4-C5-C6-C7 65°; C8-C9-N10-H22 156°  0.03
3          C3-C4-C5-C6 119°; C4-C5-C6-C7 105°; C8-C9-N10-H22 -27°  0.04
4          C3-C4-C5-C6 119°; C4-C5-C6-C7 -59°; C8-C9-N10-H22 -28°  0.06

CC=C=CCc1ccccc1

conformer  shape                               relative energy (kcal/mol)
1          C3-C4-C5-C6 120°; C4-C5-C6-C7 -71°  0.00
2          C3-C4-C5-C6 114°; C4-C5-C6-C7 -77°  0.03
3          C3-C4-C5-C6 -120°; C4-C5-C6-C7 81°  0.07
4          C3-C4-C5-C6 120°; C4-C5-C6-C7 -82°  0.15

CC=C=CN(C)C

conformer  shape            relative energy (kcal/mol)
1          C3-C4-N5-C6 -9°  0.00
2          C3-C4-N5-C6 7°   0.04